# Enthalpies of homolysis of NCC1CC(C=O)CCC1S, computed (isolated molecules, 298.15 K, ±2 kJ/mol)

bond,radicals formed,enthalpy of homolysis (kJ/mol)
C-H,NCC1CC(C=O)[CH]CC1S + [H],418
C-H,NCC1[CH]C(C=O)CCC1S + [H],418
N-H,[NH]CC1CC(C=O)CCC1S + [H],416
C-H,NCC1CC(C=O)C[CH]C1S + [H],414
C-H,NC[C]1CC(C=O)CCC1S + [H],404
C-H,NCC1CC(C=O)CC[C]1S + [H],389
C-H,N[CH]C1CC(C=O)CCC1S + [H],386
C-H,NCC1CC([C]=O)CCC1S + [H],373
C-H,NCC1C[C](C=O)CCC1S + [H],366
S-H,NCC1CC(C=O)CCC1[S] + [H],365
C-N,[NH2] + [CH2]C1CC(C=O)CCC1S,361
C-C,NCC1C[CH]CCC1S + [CH]=O,346
C-C,[CH2]N + O=CC1C[CH]C(S)CC1,339
C-S,NCC1[CH]CCC(C=O)C1 + [SH],313